**Binding of pairs of molecules (calculated, gas phase, best geometry found, against the relaxed molecules far apart, ±0.4 kJ/mol)**

| pair | binding energy (kJ/mol) | closest contact |
| --- | --- | --- |
| BrC1=NOCC1 with CF | 20 | H···F 2.53 Å |
| ClC[C@@H]1C=N1 with CC | 10 | H···H 2.44 Å |
| C/C(O)=C/Cl with OC=O | 24 | H···O 1.98 Å |
| C[C@@](N)(O)CO with CCl | 16 | O···H 2.40 Å |
| NC=O with FC(F)F | 25 | H···F 2.20 Å |
| Br with Oc1ccccc1 | 18 | H···O 1.98 Å |
| C[C@@H]([SiH3])C(=O)O with NC=O | 67 | H···O 1.68 Å |
| CP(C)C#[N+][O-] with CN | 22 | N···H 2.64 Å |